Dissociation curves of FC(F)(F)CBr and chlorobenzene, Clc1ccccc1, Br···C (calculated, isolated molecules, molecules kept rigid in the shapes that they have in contact, zero with the same shapes far apart, ±0.1 kcal/mol)

distance (Å): energy (kcal/mol)
- 3.39: -2.1
- 3.59: -4.2
- 3.79: -4.7
- 3.99: -4.4
- 4.19: -3.9
- 4.49: -2.9
- 4.79: -2.2
- 5.29: -1.3
- 5.79: -0.8
- 6.79: -0.3
- 7.79: -0.1
- 9.79: 0.0